## Electron affinities of radicals, calculated (gas phase, 298.15 K, from a machine-learned potential, ±0.02 eV)

| radical | anion | electron affinity (eV) |
| --- | --- | --- |
| CCC(=O)N(C)CC[NH] | CCC(=O)N(C)CC[NH-] | 1.199 |
| C[CH]C(=O)N(C)CCN | C[CH-]C(=O)N(C)CCN | 1.542 |
| CCC(=O)N(C)[CH]C#N | CCC(=O)N(C)[CH-]C#N | 1.789 |
| C[CH]C(=O)N(C)CC#N | C[CH-]C(=O)N(C)CC#N | 1.861 |
| CCC(=O)N(C)CC[O] | CCC(=O)N(C)CC[O-] | 2.329 |